Reaction enthalpies from bond strengths, calculated (gas phase, 298.15 K, bond dissociation enthalpies in kcal/mol, from a machine-learned potential, ±0.6 kcal/mol):

CC(C)(C)CC(O)CCc1ccccc1 + [H][H] (hydrogen) → CC(C)(C)C (neopentane) + OCCCc1ccccc1: ΔH -7.6 kcal/mol
  broken: C-C in CC(C)(C)CC(O)CCc1ccccc1 85.3, H-H in [H][H] (hydrogen) 104.1
  formed: C-H in CC(C)(C)C (neopentane) 102.5, C-H in OCCCc1ccccc1 94.5

OCCc1c[nH]c(Cl)n1 + C (methane) → CC(CO)c1c[nH]c(Cl)n1 + [H][H] (hydrogen): ΔH 11.4 kcal/mol
  broken: C-H in OCCc1c[nH]c(Cl)n1 90.3, C-H in C (methane) 104.7
  formed: C-C in CC(CO)c1c[nH]c(Cl)n1 79.5, H-H in [H][H] (hydrogen) 104.1